Isomers (calculated, gas phase, 298.15 K):

C7H14N2O5S (±3 kJ/mol):

isomer: enthalpy above the lowest of these (kJ/mol)
- COC(=O)[C@H]1C[C@](O)(S(N)(=O)=O)CCN1: 0.0
- CS(=O)(=O)[C@H]1NCC[C@H]2O[C@@H](N)O[C@H]2O1: 113.4
- C[C@H]1N[C@H](O)C[C@@H]([N+](=O)[O-])[C@H]1S(C)(=O)=O: 283.2

C7H13NO (±0.8 kJ/mol):

- C1C[C@H]2CNCO[C@@H]2C1: 0.0
- C1C[C@H]2CNCO[C@H]2C1: 2.9

C12H13NO4 (±3 kJ/mol):

- CC(=O)NCOC(=O)c1cccc(C(C)=O)c1: 0.0
- C=CCOc1cc(C(=O)OC)ccc1C(N)=O: 108.3
- C=C[C@H](OC/C=C\Oc1ccccc1)[N+](=O)[O-]: 541.5